Conformers, calculated (isolated molecules, atoms numbered as in the SMILES, hydrogens last, ±0.4 kJ/mol):

CCO[C@@](N)(c1ncc(Cl)[nH]1)[C@H](CNCn1ncnn1)[C@H](F)SC

conformer,shape,ΔE (kJ/mol)
1,C1-C2-O3-C4 -168°; C2-O3-C4-N5 -48°; O3-C4-N5-H30 86°; O3-C4-C6-N7 -152°; O3-C4-C12-C13 -158°,0.0
2,C1-C2-O3-C4 -163°; C2-O3-C4-N5 -58°; O3-C4-N5-H30 57°; O3-C4-C6-N7 28°; O3-C4-C12-C13 41°; hydrogen bond N5-H···N14 2.14 Å,13.0
3,C1-C2-O3-C4 111°; C2-O3-C4-N5 -49°; O3-C4-N5-H30 137°; O3-C4-C6-N7 -149°; O3-C4-C12-C13 -39°; hydrogen bond N5-H···N7 2.23 Å; hydrogen bond N14-H···O3 2.12 Å,14.9
4,C1-C2-O3-C4 -168°; C2-O3-C4-N5 -43°; O3-C4-N5-H30 -85°; O3-C4-C6-N7 -156°; O3-C4-C12-C13 -156°; hydrogen bond N5-H···N7 2.29 Å,20.9
5,C1-C2-O3-C4 -158°; C2-O3-C4-N5 55°; O3-C4-N5-H30 55°; O3-C4-C6-N7 173°; O3-C4-C12-C13 81°; hydrogen bond N14-H···N5 2.25 Å,22.3

CSc1cccc(Cl)c1C(C)=O

conformer,shape,ΔE (kJ/mol)
1,C1-S2-C3-C4 101°; C7-C9-C10-C11 86°,0.0
2,C1-S2-C3-C4 16°; C7-C9-C10-C11 -81°,4.4